Bond lengths and angles (calculated, gas phase, atoms numbered as in the SMILES, hydrogens last)

Nc1ncc(Cc2ccccc2)cn1

| bond | length (Å) |
| --- | --- |
| N1-C2 | 1.364 |
| C2:N3 | 1.342 |
| N3:C4 | 1.327 |
| C4:C5 | 1.393 |
| C5-C6 | 1.505 |
| C6-C7 | 1.510 |
| C7:C8 | 1.396 |
| C8:C9 | 1.388 |
| C9:C10 | 1.393 |
| C10:C11 | 1.388 |
| C11:C12 | 1.393 |
| C5:C13 | 1.387 |
| C13:N14 | 1.332 |
| N14:C2 | 1.336 |
| C12:C7 | 1.392 |

| angle | value (degrees) |
| --- | --- |
| N1-C2-N3 | 116.5 |
| N1-C2-N14 | 116.9 |
| N3-C2-N14 | 126.5 |
| C2-N3-C4 | 115.7 |
| N3-C4-C5 | 123.6 |
| C4-C5-C6 | 122.3 |
| C4-C5-C13 | 114.9 |
| C6-C5-C13 | 122.8 |
| C5-C6-C7 | 113.3 |
| C6-C7-C8 | 120.3 |
| C6-C7-C12 | 121.0 |
| C8-C7-C12 | 118.7 |
| C7-C8-C9 | 120.7 |
| C8-C9-C10 | 120.1 |

CC(=O)N/C=C/C[SiH3]

| bond | length (Å) |
| --- | --- |
| C1-C2 | 1.507 |
| C2=O3 | 1.215 |
| C2-N4 | 1.370 |
| N4-C5 | 1.396 |
| C5=C6 | 1.335 |
| C6-C7 | 1.497 |
| C7-Si8 | 1.878 |

| angle | value (degrees) |
| --- | --- |
| C1-C2-O3 | 122.5 |
| C1-C2-N4 | 115.2 |
| O3-C2-N4 | 122.4 |
| C2-N4-C5 | 122.4 |
| N4-C5-C6 | 123.9 |
| C5-C6-C7 | 123.4 |
| C6-C7-Si8 | 111.9 |